Reaction thermochemistry, computed (isolated molecules, 298.15 K, from a machine-learned potential, ±0.02 eV):

reaction	type	heat of reaction (eV)	Gibbs energy of reaction (eV)	log10 K
CNC(=O)OCO + ClCl = CNC(=O)OC(O)Cl + Cl	chlorination of a saturated carbon	-1.324	-1.294	21.9